## Geometry, computed (isolated molecules, Å, at the energy minimum)

23
C6H15NO
H -3.0122 -0.8714 0.6344
N -3.0825 -0.0335 0.0710
H 3.2944 0.1984 -0.6690
C -0.7189 0.3402 0.4574
H 3.0417 -0.3883 -2.3107
C -0.0196 -0.8591 2.3792
H -3.8081 -0.2007 -0.6125
O -0.6297 -0.9225 1.1111
H -1.0680 1.0823 1.1863
H 1.0402 -0.6000 2.3151
C 1.2148 -0.1409 -1.1625
H 0.4926 1.7916 -0.5319
C -1.7989 0.1807 -0.5912
H -0.1105 -1.8450 2.8266
H -1.5121 -0.6367 -1.2610
H 0.5895 -0.1358 -2.0569
H 1.2034 -1.1628 -0.7799
C 2.6351 0.2593 -1.5354
H -0.5222 -0.1274 3.0187
C 0.6218 0.7899 -0.1121
H 2.6692 1.2850 -1.9044
H -1.8540 1.0964 -1.1819
H 1.3341 0.9001 0.7095
SMILES: CCC[C@@H](CN)OC

12
C2H5NO3Si
H -1.7139 -0.9646 0.4292
Si -0.7444 0.1301 0.4497
O -0.9422 1.8316 -1.6261
C 1.5339 -1.3121 0.4747
H 1.5246 0.6118 -0.4592
N -1.5311 1.4178 -0.6265
O -2.6418 1.8074 -0.2681
H 0.7466 -0.6328 -1.3948
H 2.5141 -1.7090 0.1714
O 0.9923 -1.7174 1.4823
H -0.6199 0.8042 1.7417
C 0.8816 -0.2671 -0.3743
SMILES: O=CC[SiH2][N+](=O)[O-]

30
C9H16BrClN2S
N -0.3330 0.0520 -1.4283
H 0.6315 -2.5785 -0.2609
H -3.0793 2.1620 1.6086
C -0.8324 1.1565 -0.6512
H -1.0502 -0.6356 -1.6194
C -1.6065 0.8623 0.6368
H -2.2057 1.6623 -2.3092
H 3.4844 -1.0621 -0.6405
H -2.3963 0.1330 0.4393
C -1.7796 2.0998 -1.4118
C 2.1348 -1.6811 0.9569
C 0.8029 -1.6052 0.2111
H 0.0340 1.7519 -0.3598
Cl -0.8331 3.5268 -2.0650
H 1.5067 0.2838 -0.5600
H -1.2943 -1.7111 0.7674
H 2.2673 -0.7503 1.5210
H 4.2651 -1.9313 0.6889
C -2.2617 2.2076 0.8937
C 3.3639 -1.8544 0.0905
C 0.8899 -0.5478 -0.9088
H -3.1510 3.4007 -0.5976
N -2.7690 2.4794 -0.4530
H -1.5203 2.9376 1.2411
S -0.5726 0.2048 1.9528
H 1.4234 -1.0042 -1.7448
Br 3.2987 -3.5074 -0.9459
H 2.0977 -2.4957 1.6827
H -0.1759 -2.1199 2.0496
C -0.3391 -1.4363 1.2156
SMILES: Cl[C@@H]1NC[C@@H]2SC[C@H](CCBr)CN[C@@H]12

30
C9H16BrClN2S
S -1.1196 -0.5805 1.4432
C 2.0395 -3.5624 -0.3698
H -2.2142 2.6244 2.3121
C 0.6593 -1.3891 -0.5668
C 0.6535 -0.0882 -1.3751
H -0.2155 1.5175 2.1183
N -2.5186 2.4914 0.2105
H -3.0595 1.1673 1.7529
H 1.2719 -0.4816 1.3161
H 2.9732 -4.0324 -0.6599
C 1.9465 -2.1460 -0.8972
H 0.6671 2.0394 0.0358
H 0.6409 -2.1135 1.4686
H -1.3451 0.3386 -1.1821
N -0.4599 0.8281 -1.1841
H 1.9301 -3.6258 0.7078
C -1.2799 2.9166 -0.2967
Br 0.6432 -4.7086 -1.1020
C -2.2709 1.8795 1.5153
C -0.8968 1.2029 1.3303
H -0.1907 -1.9939 -0.8941
C -0.3679 1.7181 -0.0507
Cl -0.5840 4.3851 0.6240
H -3.2437 3.1929 0.2035
H 2.8008 -1.5950 -0.4862
H 1.5720 0.4699 -1.1681
C 0.5133 -1.1715 0.9358
H 2.0795 -2.1677 -1.9810
H -1.3145 3.2439 -1.3273
H 0.6902 -0.3593 -2.4331
SMILES: Cl[C@@H]1NC[C@H]2SC[C@H](CCBr)CN[C@@H]12

14
C5H8O
C -0.1069 -1.4986 0.9293
C -0.2248 -0.4726 -0.1774
H -1.6118 1.9560 -0.2839
H 0.7679 -2.3078 -0.9380
H -0.4708 1.9116 -1.6164
H -0.1588 2.9874 -0.2287
H 1.8564 -1.1655 0.0002
O 1.1063 1.1322 0.9267
H 0.2506 -1.1163 1.8729
H -1.0420 -0.5791 -0.8751
C 0.1998 0.9138 0.1487
H -0.8729 -2.2564 0.9743
C 0.8598 -1.5287 -0.1979
C -0.5526 2.0238 -0.5348
SMILES: CC(=O)C1CC1

16
C5H7ClN2O
C 0.3480 0.2734 1.2301
H 0.0781 0.6897 -2.5265
H -1.7237 -0.6016 -1.2744
C 0.2643 0.1567 -1.6003
H 0.5725 -0.2181 2.1739
H 2.3352 0.9538 0.7641
O 1.2646 0.8434 -0.9363
N -0.6877 -0.4962 0.5353
Cl 0.8082 -1.4931 -2.0996
H -1.4303 1.0563 -0.6922
H 1.9783 -0.7045 0.2270
N -2.6360 -1.2298 1.9227
C -1.7380 -0.8719 1.2781
H 0.0005 1.2923 1.4314
C 1.5740 0.3015 0.3469
C -1.0078 0.0480 -0.7800
SMILES: N#CN1CCO[C@@H](Cl)C1